Conformers (computed, isolated molecules, atoms numbered as in the SMILES, hydrogens last, from a machine-learned potential, ±0.1 kcal/mol):

C=CCBc1ccc([N+](=O)[O-])cc1

conformer: shape | relative energy (kcal/mol)
1: C1-C2-C3-B4 80°; C2-C3-B4-C5 83°; C3-B4-C5-C6 6°; C7-C8-N9-O10 -1° | 0.00
2: C1-C2-C3-B4 85°; C2-C3-B4-C5 -103°; C3-B4-C5-C6 -9°; C7-C8-N9-O10 -178° | 0.08
3: C1-C2-C3-B4 121°; C2-C3-B4-C5 -148°; C3-B4-C5-C6 -177°; C7-C8-N9-O10 178° | 0.27

C#C[C@@H](CN)CC#N

1: C2-C3-C4-N5 -175°; C3-C4-N5-H13 -158°; C2-C3-C6-C7 -63° | 0.00
2: C2-C3-C4-N5 -62°; C3-C4-N5-H13 69°; C2-C3-C6-C7 176° | 0.15
3: C2-C3-C4-N5 -60°; C3-C4-N5-H13 -65°; C2-C3-C6-C7 174° | 0.15
4: C2-C3-C4-N5 59°; C3-C4-N5-H13 70°; C2-C3-C6-C7 178° | 0.24
5: C2-C3-C4-N5 -175°; C3-C4-N5-H13 -165°; C2-C3-C6-C7 67° | 0.42